**Reaction enthalpies from bond strengths (computed, isolated molecules, 298.15 K, bond dissociation enthalpies in kJ/mol, machine-learned potential, ±2 kJ/mol)**

O=C1CC(O)CCN1F + hydrogen bromide (Br) -> O=C1CC(O)CCN1Br + hydrogen fluoride (F); broken N-F in O=C1CC(O)CCN1F 300, Br-H in hydrogen bromide (Br) 365; formed N-Br in O=C1CC(O)CCN1Br 224, F-H in hydrogen fluoride (F) 570; ΔH 665 - 794 = -129 kJ/mol

COC(=O)CC(=O)O + hydrogen sulfide (S) -> COC(=O)CC(=O)S + water (O); broken C-O in COC(=O)CC(=O)O 459, S-H in hydrogen sulfide (S) 380; formed C-S in COC(=O)CC(=O)S 310, O-H in water (O) 496; ΔH 839 - 806 = 33 kJ/mol